Calculated conformers (isolated molecules, atoms numbered as in the SMILES, hydrogens last, ±0.1 kcal/mol)

O=C(O)[C@@H](CO)C[SiH3]:

conformer	shape	ΔE (kcal/mol)
1	O1-C2-O3-H9 -1°; O1-C2-C4-C5 -18°; C2-C4-C5-O6 67°; C4-C5-O6-H13 -65°; C2-C4-C7-Si8 172°; hydrogen bond O6-H···O1 2.14 Å	0.00
2	O1-C2-O3-H9 -1°; O1-C2-C4-C5 -13°; C2-C4-C5-O6 -57°; C4-C5-O6-H13 72°; C2-C4-C7-Si8 64°; hydrogen bond O6-H···O1 2.23 Å	0.33
3	O1-C2-O3-H9 0°; O1-C2-C4-C5 2°; C2-C4-C5-O6 -62°; C4-C5-O6-H13 68°; C2-C4-C7-Si8 -60°; hydrogen bond O6-H···O1 2.17 Å	0.52
4	O1-C2-O3-H9 2°; O1-C2-C4-C5 -113°; C2-C4-C5-O6 58°; C4-C5-O6-H13 61°; C2-C4-C7-Si8 75°	2.39
5	O1-C2-O3-H9 -3°; O1-C2-C4-C5 -27°; C2-C4-C5-O6 -175°; C4-C5-O6-H13 -178°; C2-C4-C7-Si8 62°	2.51

CS/C=C/C=C/CCl:

conformer	shape	ΔE (kcal/mol)
1	C1-S2-C3-C4 178°; C3-C4-C5-C6 -179°; C5-C6-C7-Cl8 117°	0.00
2	C1-S2-C3-C4 180°; C3-C4-C5-C6 -180°; C5-C6-C7-Cl8 0°	0.83
3	C1-S2-C3-C4 -150°; C3-C4-C5-C6 31°; C5-C6-C7-Cl8 114°	2.41
4	C1-S2-C3-C4 151°; C3-C4-C5-C6 -30°; C5-C6-C7-Cl8 118°	2.55
5	C1-S2-C3-C4 -147°; C3-C4-C5-C6 33°; C5-C6-C7-Cl8 0°	3.40

CS/C=C/C=C\CCl:

conformer	shape	ΔE (kcal/mol)
1	C1-S2-C3-C4 -154°; C3-C4-C5-C6 179°; C5-C6-C7-Cl8 111°	0.00
2	C1-S2-C3-C4 -175°; C3-C4-C5-C6 178°; C5-C6-C7-Cl8 110°	0.10
3	C1-S2-C3-C4 -163°; C3-C4-C5-C6 37°; C5-C6-C7-Cl8 -99°	1.46
4	C1-S2-C3-C4 149°; C3-C4-C5-C6 -40°; C5-C6-C7-Cl8 -133°	2.61